Calculated reaction enthalpies from bond strengths (gas phase, 298.15 K, bond dissociation enthalpies in kcal/mol, ±0.6 kcal/mol)

CSc1cccc(CCBr)c1 + Br -> BrCCBr + CSc1ccccc1: ΔH 8.0 kcal/mol
  broken: C-C in CSc1cccc(CCBr)c1 100.8, Br-H in Br 87.2
  formed: C-Br in BrCCBr 68.5, C-H in CSc1ccccc1 111.5

CSc1cccc(CCC(F)(F)F)c1 + ClCl -> FC(F)(F)CCCl + CSc1cccc(Cl)c1: ΔH -19.3 kcal/mol
  broken: C-C in CSc1cccc(CCC(F)(F)F)c1 103.4, Cl-Cl in ClCl 57.8
  formed: C-Cl in FC(F)(F)CCCl 83.7, C-Cl in CSc1cccc(Cl)c1 96.8